## Effects of one substituent (calculated, isolated molecules, 298.15 K, machine-learned potential, ±2 kJ/mol)

### Bond dissociation enthalpy

substituent: molecule; product; bond dissociation enthalpy (kJ/mol)
- chloro: [N-]=[N+]=NCC(=O)OCCl; [CH2]N=[N+]=[N-] + O=[C]OCCl; 344.3
- ethyl: CCCOC(=O)CN=[N+]=[N-]; CCCO[C]=O + [CH2]N=[N+]=[N-]; 344.7
- fluoro: [N-]=[N+]=NCC(=O)OCF; [CH2]N=[N+]=[N-] + O=[C]OCF; 345.0
- isopropyl: CC(C)COC(=O)CN=[N+]=[N-]; CC(C)CO[C]=O + [CH2]N=[N+]=[N-]; 345.2
- methylthio: CSCOC(=O)CN=[N+]=[N-]; CSCO[C]=O + [CH2]N=[N+]=[N-]; 345.4
- H: COC(=O)CN=[N+]=[N-]; CO[C]=O + [CH2]N=[N+]=[N-]; 346.7
- hydroxy: [N-]=[N+]=NCC(=O)OCO; [CH2]N=[N+]=[N-] + O=[C]OCO; 349.2
- formyl: [N-]=[N+]=NCC(=O)OCC=O; [CH2]N=[N+]=[N-] + O=[C]OCC=O; 353.8

- H: CCCc1ccc([N+](=O)[O-])cc1; [CH2]C + [CH2]c1ccc([N+](=O)[O-])cc1; 320.6
- formyl: O=CCCCc1ccc([N+](=O)[O-])cc1; [CH2]CC=O + [CH2]c1ccc([N+](=O)[O-])cc1; 323.0
- amino: NCCCc1ccc([N+](=O)[O-])cc1; [CH2]CN + [CH2]c1ccc([N+](=O)[O-])cc1; 327.1
- dimethylamino: CN(C)CCCc1ccc([N+](=O)[O-])cc1; [CH2]CN(C)C + [CH2]c1ccc([N+](=O)[O-])cc1; 327.5
- carbamoyl: NC(=O)CCCc1ccc([N+](=O)[O-])cc1; [CH2]CC(N)=O + [CH2]c1ccc([N+](=O)[O-])cc1; 327.6
- cyano: N#CCCCc1ccc([N+](=O)[O-])cc1; [CH2]CC#N + [CH2]c1ccc([N+](=O)[O-])cc1; 330.0

### Proton affinity

substituent: molecule; product; proton affinity (kJ/mol)
- nitro: CS(=O)(=O)c1ccc([N+](=O)[O-])nn1; CS(=O)(=O)c1ccc([N+](=O)[O-])n[nH+]1; 832.1
- fluoro: CS(=O)(=O)c1ccc(F)nn1; CS(=O)(=O)c1ccc(F)n[nH+]1; 858.7
- carbamoyl: CS(=O)(=O)c1ccc(C(N)=O)nn1; CS(=O)(=O)c1ccc(C(N)=O)n[nH+]1; 870.3
- hydroxy: CS(=O)(=O)c1ccc(O)nn1; CS(=O)(=O)c1ccc(O)n[nH+]1; 883.5
- ethynyl: C#Cc1ccc(S(C)(=O)=O)nn1; C#Cc1ccc(S(C)(=O)=O)[nH+]n1; 885.0
- vinyl: C=Cc1ccc(S(C)(=O)=O)nn1; C=Cc1ccc(S(C)(=O)=O)[nH+]n1; 900.0
- methyl: Cc1ccc(S(C)(=O)=O)nn1; Cc1ccc(S(C)(=O)=O)[nH+]n1; 900.2
- methylthio: CSc1ccc(S(C)(=O)=O)nn1; CSc1ccc(S(C)(=O)=O)[nH+]n1; 903.5
- aminomethyl: CS(=O)(=O)c1ccc(CN)nn1; CS(=O)(=O)c1ccc(CN)n[nH+]1; 908.4
- cyclopropyl: CS(=O)(=O)c1ccc(C2CC2)nn1; CS(=O)(=O)c1ccc(C2CC2)n[nH+]1; 909.1
- tert-butyl: CC(C)(C)c1ccc(S(C)(=O)=O)nn1; CC(C)(C)c1ccc(S(C)(=O)=O)[nH+]n1; 909.5
- amino: CS(=O)(=O)c1ccc(N)nn1; CS(=O)(=O)c1ccc(N)n[nH+]1; 916.5